## Geometry and vibrations, computed (isolated molecules, Å, at the energy minimum)

### C[C@@H]1C[C@@H](NO)CO1, C5H11NO2

Vibrational wavenumbers, cm⁻¹: 46, 132, 162, 231, 252, 304, 322, 387, 474, 507, 616, 710, 839, 867, 905, 909, 934, 1006, 1027, 1054, 1074, 1137, 1162, 1171, 1177, 1242, 1264, 1282, 1322, 1351, 1359, 1383, 1398, 1418, 1430, 1475, 1490, 1494, 1507, 1514, 2985, 3020, 3041, 3044, 3059, 3111, 3124, 3128, 3133, 3474, 3836
Zero-point energy: 104.8 kcal/mol
Entropy at 298.15 K (vibrations below 60 cm^-1 counted as 60): 373.6 J/(mol K)
Rotational constants (GHz): 4.977, 1.228, 1.083

19
C5H11NO2
H 0.9052 0.1240 -1.6249
H 1.2491 -1.0437 0.4718
H -1.1397 -0.8451 -2.2909
C 1.0980 0.0402 0.5577
H -1.3312 -1.1435 1.1116
H -2.7027 -2.2139 -0.8775
C 0.4645 0.5594 -0.7277
H 2.7192 0.3318 1.9311
C -1.1380 -0.0786 0.9505
H 2.2199 1.7907 1.0652
C 2.3783 0.7171 0.9724
O -2.6762 -1.3127 -1.2051
H -1.9229 0.5034 1.4253
H -1.6845 0.9703 -0.8898
N -1.2621 -1.0530 -1.3048
H 0.5750 1.6426 -0.7735
O 0.0997 0.2941 1.5385
C -1.0085 0.1782 -0.5612
H 3.1569 0.5387 0.2315

### [SiH3]C/N=C/Cl, C2H6ClNSi

Vibrational wavenumbers, cm⁻¹: 76, 136, 155, 281, 310, 422, 524, 616, 747, 841, 910, 922, 939, 962, 966, 1038, 1214, 1253, 1334, 1470, 1674, 2253, 2261, 2278, 2990, 3082, 3098
Zero-point energy: 46.8 kcal/mol
Entropy at 298.15 K (vibrations below 60 cm^-1 counted as 60): 347.4 J/(mol K)
Rotational constants (GHz): 11.765, 1.077, 1.032

11
C2H6ClNSi
H -0.2515 0.4778 -1.7358
C -0.2646 0.0291 -0.7414
Si 1.3708 -0.8716 -0.4784
C -1.2723 0.9736 1.1122
H 1.3923 -1.4424 0.8816
Cl -1.4752 2.1584 2.3539
H 1.4741 -1.9607 -1.4699
N -0.3829 1.0984 0.2366
H 2.4962 0.0625 -0.6463
H -1.0994 -0.6818 -0.7039
H -1.9875 0.1567 1.1913

### NC(=O)[C@@H]1C=COC1, C5H7NO2

Vibrational wavenumbers, cm⁻¹: 30, 98, 216, 248, 270, 412, 471, 576, 604, 704, 747, 794, 817, 854, 927, 945, 985, 1022, 1086, 1099, 1105, 1176, 1234, 1266, 1314, 1338, 1377, 1411, 1519, 1613, 1656, 1764, 3069, 3108, 3145, 3238, 3261, 3602, 3743
Zero-point energy: 75.5 kcal/mol
Entropy at 298.15 K (vibrations below 60 cm^-1 counted as 60): 359.1 J/(mol K)
Rotational constants (GHz): 4.148, 1.640, 1.449

15
C5H7NO2
H -1.5009 1.9162 0.0826
H -2.0645 0.2286 0.1337
O -0.7446 0.7804 1.6187
H 1.1106 0.8758 2.5102
O -0.8375 -1.0848 -2.2309
H 2.1746 0.6508 0.0881
C -0.0090 0.5007 -0.6444
C 0.6131 0.7882 1.5580
H 0.8852 -1.7163 0.3341
H 0.0462 1.1660 -1.5029
C 1.1266 0.6707 0.3325
H 0.2251 -2.8507 -0.8100
C -0.1885 -0.9010 -1.2183
N 0.3691 -1.9066 -0.5040
C -1.2055 0.8819 0.2526

### Cc1ccc([C@@H](Cl)CC(=O)O)cc1, C10H11ClO2

Vibrational wavenumbers, cm⁻¹: 11, 28, 35, 55, 104, 136, 172, 204, 254, 325, 360, 366, 411, 464, 519, 545, 555, 623, 650, 672, 727, 740, 792, 834, 842, 851, 910, 963, 984, 986, 1011, 1040, 1065, 1082, 1132, 1161, 1204, 1213, 1227, 1241, 1250, 1309, 1324, 1339, 1379, 1418, 1422, 1448, 1469, 1497, 1502, 1556, 1626, 1666, 1814, 3040, 3066, 3107, 3121, 3129, 3136, 3172, 3175, 3188, 3194, 3766
Zero-point energy: 119.5 kcal/mol
Entropy at 298.15 K (vibrations below 60 cm^-1 counted as 60): 479.5 J/(mol K)
Rotational constants (GHz): 0.899, 0.476, 0.369

24
C10H11ClO2
H 1.2445 3.0357 -1.9367
C 0.1960 -0.0707 -0.8486
C -1.0650 -1.8672 0.9101
H 2.0139 -1.0454 -0.2730
H -2.6331 -2.4047 2.2776
H -0.2180 2.6418 -1.0434
H -2.8771 -0.8690 0.3402
Cl 0.1845 0.9053 -3.3928
C 1.6020 2.4859 0.0649
C 0.8149 2.3437 -1.2104
H 1.9335 0.6326 -1.8610
O 1.1290 3.4817 0.8360
H -1.0763 -3.1601 2.6266
C -1.1851 -0.0277 -0.6625
H 1.7059 3.5245 1.6095
H -2.0554 -3.7348 1.2825
C 0.8934 0.9189 -1.7379
H 0.9081 -2.6282 1.2593
C -1.7441 -2.8431 1.8279
C 0.3138 -1.9026 0.7194
C 0.9397 -1.0158 -0.1503
O 2.5591 1.8227 0.3672
C -1.8042 -0.9149 0.2057
H -1.7799 0.6914 -1.2105

### CC(C)(C)[C@H]1CC[C@@H](c2ccc(F)cc2)CC1, C16H23F

Vibrational wavenumbers, cm⁻¹: 21, 26, 48, 99, 139, 169, 189, 230, 256, 259, 273, 286, 311, 339, 345, 369, 387, 396, 422, 426, 445, 465, 473, 485, 522, 540, 639, 648, 703, 749, 793, 797, 827, 830, 842, 860, 897, 925, 943, 946, 950, 954, 958, 960, 979, 1022, 1034, 1038, 1053, 1065, 1099, 1112, 1117, 1122, 1171, 1181, 1188, 1200, 1224, 1263, 1265, 1268, 1282, 1309, 1317, 1328, 1332, 1337, 1350, 1374, 1380, 1387, 1394, 1400, 1405, 1409, 1430, 1441, 1485, 1489, 1492, 1493, 1497, 1500, 1507, 1514, 1517, 1528, 1553, 1641, 1658, 2968, 3010, 3022, 3024, 3027, 3028, 3032, 3033, 3045, 3070, 3084, 3090, 3092, 3094, 3099, 3103, 3113, 3115, 3118, 3184, 3205, 3214, 3219
Zero-point energy: 223.4 kcal/mol
Entropy at 298.15 K (vibrations below 60 cm^-1 counted as 60): 526.4 J/(mol K)
Rotational constants (GHz): 0.897, 0.235, 0.222

40
C16H23F
H 2.1327 2.7205 -1.3283
H 2.2189 -1.6427 -0.8999
C 1.7448 -1.2161 -0.0115
H 0.3115 -0.1661 4.6201
H 1.2501 3.5994 -2.5689
C -0.5172 -1.8287 -0.8409
H -1.5982 -0.2535 -1.8128
C 1.4549 2.6039 -2.1728
C -0.1229 -0.8224 3.8808
H 1.0782 0.7435 0.6168
H -0.8981 3.0207 -3.3110
H 1.3500 -0.4260 2.3986
H 2.4730 -1.3120 0.7962
C -1.2680 -1.5301 4.1801
C 0.4178 0.4407 -1.4038
H -0.0922 -2.2255 -1.7677
H -1.2694 0.0464 -0.1132
C -0.1127 -1.8196 1.6605
C -0.4767 2.6998 -0.6093
C 1.4504 0.2594 -0.2884
C -0.8008 1.9893 -2.9699
C 0.1457 1.9216 -1.7689
H -1.4374 2.2800 -0.3116
C -0.8392 -0.3516 -1.0371
H 1.9701 2.0332 -2.9481
H -0.6468 3.7353 -0.9088
C 0.4482 -0.9765 2.6190
H -0.4180 1.3949 -3.8019
H -1.4318 -2.3906 -0.6510
H 0.1754 2.7131 0.2638
H 0.8343 -0.0195 -2.3113
H -1.7164 -3.2074 1.3081
C -1.8537 -2.3892 3.2682
F -1.8285 -1.3874 5.3942
H 2.3866 0.7529 -0.5500
C 0.4988 -2.0514 0.2873
H -2.7426 -2.9384 3.5407
H -1.7989 1.6297 -2.7251
H 0.7956 -3.1047 0.2611
C -1.2675 -2.5249 2.0170

### FC(F)/C=C\c1cccc(CCl)c1, C10H9ClF2

Vibrational wavenumbers, cm⁻¹: 18, 39, 71, 76, 120, 154, 211, 277, 296, 365, 383, 437, 480, 504, 560, 584, 623, 692, 714, 733, 750, 779, 828, 911, 932, 939, 966, 997, 1000, 1016, 1062, 1097, 1114, 1140, 1171, 1183, 1195, 1243, 1267, 1300, 1331, 1352, 1372, 1392, 1462, 1477, 1497, 1526, 1632, 1655, 1702, 3098, 3116, 3159, 3162, 3178, 3184, 3186, 3194, 3205
Zero-point energy: 104.5 kcal/mol
Entropy at 298.15 K (vibrations below 60 cm^-1 counted as 60): 462.5 J/(mol K)
Rotational constants (GHz): 0.844, 0.454, 0.323

22
C10H9ClF2
H -0.3300 1.3664 0.1791
H 2.1537 -2.1189 0.0086
H 0.6309 -3.2745 1.5691
Cl -3.6365 0.0528 0.8183
C -0.7215 -1.6167 1.7267
C 0.2049 1.5322 -2.3914
C 1.9158 0.3332 -1.0034
C -2.2048 0.3992 1.8482
C -0.9940 -0.3087 1.3341
H -2.0756 1.4768 1.8359
C 1.2689 -1.6147 0.3742
C -0.1335 0.3371 0.4500
H 2.3664 1.5845 -2.6305
F -0.1455 2.7394 -1.8516
C 1.5932 1.1609 -2.0038
H -0.5502 0.8059 -2.0984
C 0.9950 -0.3128 -0.0562
F 0.1462 1.6847 -3.7406
H -2.4672 0.0738 2.8498
H 2.9637 0.0863 -0.8787
H -1.3923 -2.1221 2.4090
C 0.4124 -2.2650 1.2517